A relaxed molecule, calculated positions (Å). Atoms in the order of the SMILES, hydrogens last

**C=CO[C@@H](/C=C\O)[S@@](C)=O**

atom x y z
C1 -1.835 -1.175 1.530
C2 -2.204 -0.282 0.615
O3 -1.415 0.322 -0.321
C4 -0.042 0.013 -0.280
C5 0.269 -1.316 -0.879
C6 1.445 -1.951 -0.765
O7 2.567 -1.476 -0.202
S8 0.804 1.359 -1.192
C9 0.283 2.702 -0.128
O10 2.245 1.115 -0.862
H11 -2.587 -1.544 2.210
H12 -0.832 -1.563 1.614
H13 -3.219 0.073 0.522
H14 0.356 0.106 0.739
H15 -0.539 -1.808 -1.400
H16 1.555 -2.963 -1.132
H17 2.567 -0.499 -0.272
H18 0.577 2.470 0.893
H19 -0.793 2.823 -0.216
H20 0.798 3.593 -0.476